# Geometry (calculated, gas phase, Å, at the energy minimum)

## O/N=C\[C@]12CCCC[C@H]1CCCO2, C10H17NO2

30
O/N=C\[C@]12CCCC[C@H]1CCCO2 C10H17NO2
C 1.255 0.670 -1.627
C 0.136 -1.064 1.613
H -0.427 2.640 -0.820
H -0.575 3.010 1.624
O 0.453 -0.217 -3.562
C 0.850 -0.041 0.729
N 1.327 0.634 -2.905
H -1.808 -0.013 -0.236
H -0.900 -0.764 1.783
H 1.970 1.350 -1.183
H -2.083 2.428 -0.289
H -1.403 0.594 -1.839
C -1.082 2.003 -0.220
C 0.299 -0.064 -0.708
H 1.900 -0.346 0.664
H 0.621 -1.082 2.590
O 0.264 -1.413 -1.213
C 0.785 1.368 1.331
C -1.088 0.589 -0.795
C 0.161 -2.444 0.971
H 1.499 2.021 0.824
H -1.499 -2.106 -0.362
C -0.436 -2.363 -0.416
H 1.189 -2.802 0.894
H 1.104 1.315 2.374
C -0.602 1.995 1.227
H -0.343 -3.304 -0.953
H -1.315 1.439 1.841
H -0.400 -3.165 1.568
H 0.145 -0.868 -2.906

Rotational constants (GHz): 1.012, 0.836, 0.575

## O/N=C\[C@]12CCCC[C@@H]1CCCO2, C10H17NO2

30
O/N=C\[C@]12CCCC[C@@H]1CCCO2 C10H17NO2
H 1.111 2.483 -0.737
O 2.979 0.535 -1.417
C -1.396 1.511 0.067
H 2.153 -1.493 0.190
C 0.756 0.062 -1.498
C -1.748 -1.022 -0.099
N 1.833 0.292 -2.154
H -1.794 -0.996 -1.191
H 1.092 -1.353 1.593
C -1.203 -2.370 0.365
H -0.772 3.567 0.392
H -1.297 -2.433 1.452
C 0.264 -2.535 -0.020
O 1.364 0.978 0.663
H -0.870 0.047 1.520
C 0.580 -0.035 0.007
H -0.096 -0.116 -2.142
H 0.654 -3.474 0.371
C -0.886 0.121 0.425
H 1.629 2.960 0.887
C -0.493 2.560 0.706
H 0.354 -2.589 -1.108
C 0.955 2.311 0.333
H -0.594 2.512 1.792
H -1.406 1.637 -1.020
H -2.772 -0.882 0.254
H -2.426 1.628 0.410
C 1.114 -1.378 0.500
H 2.712 0.658 -0.487
H -1.796 -3.183 -0.054

Rotational constants (GHz): 1.048, 0.842, 0.580

## O/N=C/[C@]12CCCC[C@H]1NCC2, C9H16N2O

28
O/N=C/[C@]12CCCC[C@H]1NCC2 C9H16N2O
C -0.190 -1.158 1.713
O 3.904 -0.527 -0.106
H -2.377 -1.287 1.602
H 4.351 -0.934 -0.851
H -1.983 0.932 -1.640
H -1.781 -0.423 3.010
H -0.847 1.817 -2.628
H -2.316 0.552 0.415
H -0.563 -0.655 -2.892
H 0.195 1.485 1.499
H 0.889 0.096 -2.252
H 0.651 2.187 -0.734
H 0.366 -1.970 -0.995
N 2.550 -0.771 -0.397
C -0.205 -1.060 -0.809
H -0.176 -2.237 1.566
N -1.695 0.674 1.203
C -0.354 0.973 0.700
H 0.449 -0.931 2.569
H -1.242 -1.365 -0.638
C 0.317 -0.404 0.473
C -0.152 -0.138 -2.023
C -0.918 1.154 -1.765
C -1.608 -0.597 1.948
C 1.805 -0.281 0.512
H -0.953 2.764 -0.307
H 2.256 0.240 1.357
C -0.374 1.866 -0.530

Rotational constants (GHz): 1.299, 0.797, 0.626

## O/N=C\[C@]12CCCC[C@@H]1NCC2, C9H16N2O

28
O/N=C\[C@]12CCCC[C@@H]1NCC2 C9H16N2O
C -1.389 -1.148 -0.757
H -0.901 -2.081 -1.042
H 0.951 2.156 -0.083
H -1.548 -0.862 -2.915
H 0.971 -0.524 -1.518
H 1.029 -1.864 0.421
H 3.093 1.313 0.828
H 1.148 0.638 2.171
C 0.555 -1.068 1.003
H -1.064 1.792 0.480
C 2.384 0.601 0.405
C 1.443 1.313 -0.571
C -0.401 -0.317 0.078
H 2.006 1.720 -1.413
H -2.643 0.167 -1.993
C 0.416 0.312 -1.055
H -2.300 -1.391 -0.218
N -0.632 0.811 -1.931
C -1.644 -0.268 -2.003
N -1.999 0.640 1.765
C -1.166 0.765 0.805
C 1.626 -0.108 1.530
H -2.811 -0.622 2.862
H 2.971 -0.138 -0.147
H 0.018 -1.533 1.826
H 2.330 -0.653 2.160
O -2.165 -0.705 2.158
H -0.280 1.054 -2.846

Rotational constants (GHz): 1.173, 0.999, 0.683

## O/N=C/[C@]12CCCCCC[C@H]1C[C@@H](Cc1nnon1)NCO2, C14H23N5O3

45
O/N=C/[C@]12CCCCCC[C@H]1C[C@@H](Cc1nnon1)NCO2 C14H23N5O3
H -1.338 -0.608 2.884
O 4.489 0.253 -2.391
H -2.124 0.682 1.588
C -0.511 2.130 1.629
H 0.396 -2.452 1.731
H -0.141 -1.526 3.736
H -0.838 0.625 -2.791
H -0.287 -2.988 -2.311
C 0.254 0.721 -0.960
C 0.719 1.517 2.286
C -0.928 0.189 -0.139
H 1.096 0.776 -4.325
H 0.910 2.186 -3.268
N 0.320 -1.079 -2.743
H -1.754 0.058 -0.841
H -4.907 -1.921 0.423
C -0.670 -1.232 0.406
H 1.302 2.332 2.721
H 0.269 1.812 -0.900
C -1.483 1.207 0.884
C 0.159 0.337 -2.442
H -1.092 2.658 2.391
H -0.098 0.959 4.195
C -1.960 -1.958 0.706
H 1.206 0.371 -0.553
C 0.461 0.490 3.382
H -1.490 -1.731 -1.971
C 0.247 -1.377 1.626
N 3.345 -0.022 -3.068
N -3.094 -1.489 0.374
C 2.559 0.982 -2.816
C -0.265 -0.786 2.945
C 1.160 1.127 -3.297
H -2.158 1.863 0.328
O -4.118 -2.390 0.704
H -1.883 -2.938 1.173
H 1.299 -1.341 -2.710
H -0.164 2.903 0.940
N 3.182 1.900 -1.985
C -0.430 -1.983 -1.923
H 1.361 1.081 1.520
N 4.332 1.467 -1.734
H 1.429 0.205 3.801
O 0.016 -2.040 -0.569
H 1.224 -0.971 1.363

Rotational constants (GHz): 0.427, 0.198, 0.164

## O/N=C/[C@]12CCCN[C@H]1CNC[C@H]2[C@H](O)c1[nH]ccc1S, C14H22N4O2S

43
O/N=C/[C@]12CCCN[C@H]1CNC[C@H]2[C@H](O)c1[nH]ccc1S C14H22N4O2S
N 3.266 -2.116 -0.264
H 0.877 -0.574 -1.669
N -2.958 1.421 0.960
C -3.820 0.512 0.209
O -0.372 3.167 -2.538
H 0.060 -2.151 0.338
H 3.049 1.567 -2.434
H -0.374 -1.783 2.846
N -0.508 -1.217 2.020
C -3.139 0.129 -1.093
H -1.753 0.012 3.234
C 0.571 0.131 0.334
N -0.643 1.870 -2.061
H -3.737 -0.624 -1.607
H -3.417 1.738 1.803
H 2.741 -2.962 -0.126
C -0.719 1.870 -0.793
H -1.097 1.675 1.787
C 0.677 -0.397 1.764
H 5.867 -0.195 -0.658
C -0.890 0.579 -0.033
O 0.651 -2.198 -0.430
H 0.772 0.429 2.479
C -1.683 -0.355 2.203
H 1.205 1.017 0.258
H -2.576 -0.943 2.002
H -0.374 3.040 -3.489
C 2.651 -0.941 -0.566
H -1.806 -1.359 -0.299
H -4.756 1.034 0.010
C -1.734 -0.419 -0.846
C 4.627 -1.961 -0.264
H 1.571 -1.014 1.861
H -0.579 2.794 -0.233
C -1.641 0.879 1.273
H -4.073 -0.401 0.766
C 1.152 -0.883 -0.657
C 4.896 -0.652 -0.576
H -1.252 -0.637 -1.797
H -3.083 1.004 -1.739
H 5.282 -2.784 -0.046
C 3.644 -0.001 -0.774
S 3.424 1.702 -1.155

Rotational constants (GHz): 0.467, 0.216, 0.173